# Electron affinities of radicals (calculated, gas phase, 298.15 K, ±2 kJ/mol)

radical: anion; electron affinity (kJ/mol)
- CSc1ccc([NH])o1: CSc1ccc([NH-])o1; 147
- CSc1ccc([N]C(C)=O)o1: CSc1ccc([N-]C(C)=O)o1; 239
- [CH2]C(=O)Nc1ccc(SC)o1: [CH2-]C(=O)Nc1ccc(SC)o1; 201